## Molecules in contact (computed, isolated molecules, best geometry found, against the relaxed molecules far apart, ±0.1 kcal/mol)

| pair | binding energy (kcal/mol) | closest contact |
| --- | --- | --- |
| C#C[C@@H](C)Br with C#C | 2.8 | H···C 2.75 Å |
| [SiH3]NC(=S)NS with C#N | 7.3 | H···N 2.40 Å |
| CC with S=C=S | 1.8 | H···C 2.97 Å |